Conformers, calculated (gas phase, atoms numbered as in the SMILES, hydrogens last, ±0.4 kJ/mol)

CC(C)(C)c1ncnc2c(CCCO)c(CN)cc(N)c12

conformer: shape, energy above the lowest (kJ/mol)
1: C1-C2-C5-N6 -12°; C9-C10-C11-C12 -100°; C10-C11-C12-C13 64°; C11-C12-C13-O14 60°; C12-C13-O14-H38 -73°; hydrogen bond O14-H···N8 1.99 Å, 0.00
2: C1-C2-C5-N6 96°; C9-C10-C11-C12 91°; C10-C11-C12-C13 -65°; C11-C12-C13-O14 -60°; C12-C13-O14-H38 73°; hydrogen bond O14-H···N8 2.01 Å, 2.87
3: C1-C2-C5-N6 105°; C9-C10-C11-C12 70°; C10-C11-C12-C13 79°; C11-C12-C13-O14 -68°; C12-C13-O14-H38 90°; hydrogen bond O14-H···N17 1.91 Å, 9.10
4: C1-C2-C5-N6 126°; C9-C10-C11-C12 -74°; C10-C11-C12-C13 -63°; C11-C12-C13-O14 -65°; C12-C13-O14-H38 -172°, 14.99
5: C1-C2-C5-N6 104°; C9-C10-C11-C12 -102°; C10-C11-C12-C13 64°; C11-C12-C13-O14 -179°; C12-C13-O14-H38 -179°, 19.38

CC(C)(C)c1ncncc1NC(=O)[C@@H]1N[C@@H]2SOC[C@@H]2S1

1: C1-C2-C5-N6 112°; C9-C10-N11-C12 17°; C10-N11-C12-O13 4°; N11-C12-C14-N15 126°, 0.00
2: C1-C2-C5-N6 -118°; C9-C10-N11-C12 25°; C10-N11-C12-O13 -5°; N11-C12-C14-N15 23°; hydrogen bond N11-H···N15 2.12 Å, 6.88
3: C1-C2-C5-N6 167°; C9-C10-N11-C12 23°; C10-N11-C12-O13 7°; N11-C12-C14-N15 119°, 8.63
4: C1-C2-C5-N6 115°; C9-C10-N11-C12 18°; C10-N11-C12-O13 2°; N11-C12-C14-N15 -160°; hydrogen bond N15-H···O13 2.17 Å, 11.06

CC(C)(C)c1ncncc1NC(=O)[C@@H]1N[C@@H]2SOC[C@H]2S1

1: C1-C2-C5-N6 121°; C9-C10-N11-C12 -23°; C10-N11-C12-O13 1°; N11-C12-C14-N15 16°; hydrogen bond N11-H···N15 2.11 Å, 0.00
2: C1-C2-C5-N6 -118°; C9-C10-N11-C12 0°; C10-N11-C12-O13 1°; N11-C12-C14-N15 13°; hydrogen bond N11-H···N15 2.09 Å, 0.67
3: C1-C2-C5-N6 -116°; C9-C10-N11-C12 -23°; C10-N11-C12-O13 7°; N11-C12-C14-N15 -158°; hydrogen bond N15-H···O13 2.15 Å, 1.53
4: C1-C2-C5-N6 114°; C9-C10-N11-C12 23°; C10-N11-C12-O13 2°; N11-C12-C14-N15 -158°; hydrogen bond N15-H···O13 2.15 Å, 2.70